Geometry and vibrations of NC(=O)[C@@]1(Br)CC[C@H]1Cl, C5H7BrClNO (calculated, isolated molecules, Å, at the energy minimum)

16
NC(=O)[C@@]1(Br)CC[C@H]1Cl C5H7BrClNO
N -0.731 1.027 -2.127
C -0.018 0.974 -0.988
O 0.386 1.961 -0.403
C 0.225 -0.411 -0.381
Br 0.376 -1.801 -1.733
C 1.332 -0.382 0.692
C 0.235 -0.154 1.758
C -0.770 -0.737 0.757
Cl -2.405 -0.070 0.680
H -0.972 1.933 -2.485
H -1.049 0.199 -2.593
H 1.806 -1.355 0.783
H 2.068 0.405 0.565
H 0.323 -0.679 2.704
H 0.061 0.906 1.914
H -0.867 -1.814 0.857

Harmonic vibrations (cm^-1): 60, 93, 138, 182, 208, 243, 290, 323, 364, 387, 442, 545, 582, 657, 761, 766, 829, 884, 936, 999, 1024, 1070, 1112, 1123, 1148, 1232, 1250, 1267, 1275, 1306, 1398, 1470, 1493, 1621, 1756, 3098, 3100, 3126, 3166, 3177, 3608, 3747
Zero-point energy: 74.7 kcal/mol
Entropy at 298.15 K (vibrations below 60 cm^-1 counted as 60): 411.1 J/(mol K)
Rotational constants (GHz): 1.248, 0.745, 0.711